Computed positions (Å) and forces (eV/Å, ±0.009), distorted molecules. Atoms in the order of the SMILES, hydrogens last

OCC(CO)CCl

Energy above the relaxed shape: 6.280 eV

atom x y z Fx Fy Fz
O1 -1.924 -0.996 0.122 2.524 0.356 -0.043
C2 -1.296 -0.068 -0.896 2.655 -5.788 3.821
C3 -0.010 0.543 -0.486 -2.732 -14.229 16.277
C4 1.230 -0.434 -0.298 -8.093 -2.895 -4.306
O5 0.702 -1.376 0.646 4.556 -3.596 1.130
C6 -0.168 1.320 1.087 7.008 -3.177 -5.804
Cl7 1.391 2.079 1.340 0.134 0.669 0.268
H8 -1.116 -1.522 0.443 -1.813 1.060 -0.586
H9 -1.328 -0.691 -1.715 0.388 -0.488 -2.488
H10 -1.807 0.729 -0.900 -5.085 5.356 -0.814
H11 0.250 1.143 -0.981 6.091 15.445 -12.792
H12 1.008 -0.919 -1.395 1.932 0.553 2.101
H13 2.163 -0.186 -0.073 3.646 1.724 0.569
H14 1.526 -2.138 0.811 -3.748 3.204 -0.633
H15 -0.862 1.902 0.890 -6.406 5.706 -0.573
H16 -0.220 0.569 1.691 -1.055 -3.899 3.871

CC(=O)OC[C@H](C)OC(=O)CC(F)(F)F

Energy above the relaxed shape: 0.373 eV

atom x y z Fx Fy Fz
C1 -0.149 0.154 3.120 1.556 -0.832 1.214
C2 -0.563 -0.879 2.136 3.206 1.744 -0.336
O3 -1.557 -1.485 2.131 -2.795 -1.756 -0.085
O4 0.424 -1.008 1.182 -0.379 -0.238 -0.103
C5 0.035 -1.844 0.086 0.435 0.225 -0.408
C6 -0.854 -1.070 -0.892 -0.247 -2.382 -0.114
C7 -1.198 -1.975 -2.093 -0.014 0.649 -0.179
O8 -0.135 0.041 -1.364 0.272 0.381 -0.328
C9 -0.335 1.196 -0.714 1.841 0.409 -1.831
O10 -1.137 1.372 0.128 -1.328 0.492 1.544
C11 0.638 2.269 -1.265 0.481 -2.377 0.672
C12 1.991 2.204 -0.509 -2.196 0.474 -0.908
F13 2.717 3.226 -0.955 0.703 0.016 0.295
F14 1.788 2.350 0.807 0.480 -0.127 -0.214
F15 2.624 1.068 -0.742 0.396 -0.035 0.254
H16 -0.745 0.040 4.022 0.053 0.057 -0.023
H17 0.957 0.046 3.366 -1.446 0.133 -0.329
H18 -0.299 1.121 2.711 -0.152 0.850 -0.455
H19 -0.472 -2.720 0.476 -0.170 -0.091 -0.139
H20 0.957 -2.156 -0.446 -0.421 0.308 0.481
H21 -1.772 -0.791 -0.404 -0.178 0.434 0.215
H22 -1.764 -2.873 -1.822 0.187 0.327 0.214
H23 -1.811 -1.393 -2.798 0.215 -0.252 0.179
H24 -0.285 -2.280 -2.612 -0.085 0.029 0.063
H25 0.205 3.203 -1.095 -0.515 1.469 0.223
H26 0.815 2.083 -2.322 0.098 0.093 0.097